Distorted molecules, calculated positions (Å) and forces (kJ/mol/Å, ±0.9). Atoms in the order of the SMILES, hydrogens last

C/C(=N/O)c1ccncc1

Energy above the relaxed shape: 37.9 kJ/mol

atom x y z Fx Fy Fz
C1 0.163 2.191 -1.023 -0.7 -0.7 1.0
C2 -0.478 0.839 -0.935 -7.2 -1.0 -1.8
N3 -1.413 0.623 -1.785 1.9 0.7 0.2
O4 -1.958 -0.664 -1.692 1.1 0.4 0.6
C5 0.017 -0.115 0.086 -23.3 24.7 -27.5
C6 1.382 -0.195 0.360 -159.2 115.1 -142.1
C7 1.724 -1.064 1.319 659.1 -54.8 135.8
N8 1.021 -1.844 2.070 -182.0 -67.4 50.0
C9 -0.286 -1.748 1.815 -63.2 -30.1 26.5
C10 -0.833 -0.919 0.846 -2.2 -0.3 1.2
H11 -0.371 2.798 -1.748 0.1 0.4 0.3
H12 0.152 2.685 -0.052 0.0 -0.3 -1.4
H13 1.203 2.107 -1.339 0.2 0.5 0.8
H14 -2.582 -0.664 -2.420 -1.7 -0.2 -1.5
H15 2.098 0.404 -0.184 8.6 -13.9 15.5
H16 2.887 -1.153 1.554 -226.6 27.0 -55.9
H17 -0.933 -2.372 2.418 -5.7 0.8 -1.8
H18 -1.899 -0.898 0.689 0.6 -0.6 0.5

Brc1ccnc(Cc2ccccc2)n1

Energy above the relaxed shape: 29.0 kJ/mol

atom x y z Fx Fy Fz
Br1 -3.578 2.181 2.039 -0.1 -0.1 -0.5
C2 -1.796 2.155 1.414 -1.9 5.6 5.2
C3 -1.279 3.284 0.792 -1.5 -2.7 0.5
C4 0.038 3.177 0.378 -1.0 -2.7 5.3
N5 0.766 2.072 0.553 10.8 -21.0 4.3
C6 0.155 1.052 1.156 -94.8 32.1 -10.1
C7 0.820 -0.252 1.297 483.9 127.2 -10.0
C8 0.697 -1.110 0.100 -79.4 -52.5 -42.2
C9 -0.382 -1.992 0.064 -3.1 -21.1 -25.2
C10 -0.614 -2.774 -1.061 -0.9 -4.1 0.4
C11 0.227 -2.678 -2.164 -0.1 -0.2 0.7
C12 1.302 -1.796 -2.136 0.1 0.3 3.8
C13 1.534 -1.014 -1.010 3.2 7.4 9.5
N14 -1.111 1.048 1.603 -28.9 31.5 0.8
H15 -1.863 4.178 0.649 -0.1 0.4 -0.6
H16 0.531 4.007 -0.110 1.2 0.0 -0.6
H17 1.982 0.013 1.397 -216.7 -50.9 -14.0
H18 0.588 -0.734 2.207 -70.1 -50.9 73.3
H19 -1.041 -2.060 0.920 0.6 2.0 -2.1
H20 -1.452 -3.457 -1.077 -1.7 -2.2 -0.9
H21 0.049 -3.288 -3.038 -0.4 0.2 -0.2
H22 1.960 -1.716 -2.990 -0.6 -0.2 1.6
H23 2.364 -0.321 -0.991 1.3 1.9 1.0

C#CC/C=C/N(C)CC(F)(F)F

Energy above the relaxed shape: 158.1 kJ/mol

atom x y z Fx Fy Fz
C1 -3.181 -1.519 1.645 -27.3 -33.2 -9.3
C2 -2.256 -0.888 2.089 -168.0 -3.2 -132.3
C3 -1.300 0.072 2.411 390.6 -359.3 492.3
C4 -0.208 0.436 1.559 4.6 110.6 -200.2
C5 -0.398 0.269 0.245 40.9 20.7 -59.7
N6 0.364 0.829 -0.769 7.1 -26.2 -4.5
C7 1.529 1.599 -0.397 -0.4 3.4 4.0
C8 0.376 0.157 -2.036 4.4 -2.8 -3.8
C9 1.290 -1.055 -2.112 -2.5 4.1 0.2
F10 2.569 -0.728 -1.886 -0.1 -1.4 -0.3
F11 1.227 -1.607 -3.330 0.5 -1.3 -1.2
F12 0.955 -1.991 -1.224 0.5 -0.5 0.8
H13 -4.000 -2.078 1.266 5.8 -12.3 9.6
H14 -1.524 0.696 3.225 -79.9 132.4 44.2
H15 -0.563 -0.759 3.295 -156.4 165.3 -157.1
H16 0.637 0.998 1.931 -18.8 -6.7 20.7
H17 -1.237 -0.323 -0.104 -4.7 11.6 -1.6
H18 1.987 2.010 -1.294 0.3 0.1 -0.2
H19 2.277 1.005 0.135 1.9 0.0 -1.4
H20 1.220 2.423 0.247 0.4 -2.2 -1.3
H21 -0.628 -0.193 -2.273 0.9 0.5 0.9
H22 0.695 0.841 -2.821 0.3 0.5 0.1

CC(=O)C[C@H]1CC[C@@H](C2CC2)C1

Energy above the relaxed shape: 1018.5 kJ/mol

atom x y z Fx Fy Fz
C1 0.604 4.379 -0.160 496.8 103.7 -153.9
C2 0.204 3.130 0.489 93.6 108.1 370.8
O3 0.385 3.140 1.793 -122.9 -161.5 -522.7
C4 -0.543 2.156 -0.470 -371.3 5.4 1299.3
C5 -0.829 0.792 0.485 187.7 -153.2 -1525.7
C6 -2.008 -0.056 -0.304 2196.6 -605.4 409.9
C7 -1.556 -1.486 0.273 -708.9 55.5 -309.2
C8 -0.197 -1.557 0.491 497.3 409.4 294.4
C9 0.480 -2.297 -0.450 311.4 -67.7 -253.5
C10 1.872 -2.989 -0.094 539.7 411.8 -108.8
C11 0.692 -3.635 -0.274 -297.3 -1105.8 444.3
C12 0.463 0.049 0.371 -406.1 -271.7 394.1
H13 1.527 4.184 -0.927 -215.9 -17.1 114.3
H14 -0.137 4.826 -0.754 -105.2 56.8 -66.8
H15 1.190 5.138 0.439 -139.3 -86.6 9.6
H16 -0.364 2.109 -1.392 175.7 -50.0 -689.6
H17 -1.555 2.568 -0.198 47.7 30.8 -127.3
H18 -1.045 1.055 1.297 -314.2 383.8 1149.7
H19 -2.755 0.203 -0.540 -1842.6 588.3 -298.2
H20 -1.640 0.042 -1.344 85.1 -56.6 -3.5
H21 -2.126 -1.450 1.134 -93.0 -57.0 217.6
H22 -2.058 -2.325 -0.360 120.9 112.3 94.4
H23 0.148 -1.857 1.458 -39.1 -41.8 88.7
H24 0.254 -2.061 -1.404 -17.8 111.0 -310.8
H25 2.187 -2.571 0.872 21.1 -62.1 -46.9
H26 2.720 -3.250 -0.897 -182.6 127.5 188.2
H27 0.347 -4.123 0.845 15.5 106.8 -303.4
H28 0.923 -4.538 -0.936 -164.8 159.5 13.6
H29 0.746 0.120 -0.582 189.2 23.4 -329.5
H30 1.104 0.412 1.174 42.6 -57.5 -39.0

CP(C)/C=C\[C@H]1C[C@H]1P(C)C

Energy above the relaxed shape: 362.7 kJ/mol

atom x y z Fx Fy Fz
C1 -3.619 0.127 1.191 922.9 -49.8 343.0
P2 -2.473 1.075 -0.093 -540.8 9.4 -56.4
C3 -3.265 2.746 0.194 -341.5 -120.0 -9.4
C4 -1.152 1.527 0.779 559.1 -56.3 294.0
C5 0.098 1.186 0.292 164.1 -5.9 311.9
C6 0.391 0.584 -1.008 606.2 -19.4 275.0
C7 1.800 0.837 -1.622 -168.9 -61.8 -44.1
C8 1.510 -0.572 -1.166 -29.4 139.6 -1.7
P9 2.451 -1.106 0.250 -137.9 -143.1 131.9
C10 1.289 -2.604 0.801 875.8 -361.0 -409.0
C11 3.812 -2.006 -0.588 -19.7 -13.1 129.9
H12 -3.128 -0.904 1.227 -118.1 102.2 -17.7
H13 -3.543 0.484 2.304 5.2 -15.0 -200.1
H14 -4.523 0.165 0.925 -676.2 -7.7 -231.0
H15 -2.922 3.423 -0.521 127.1 144.2 -54.4
H16 -3.387 3.106 1.242 78.6 -23.1 -73.2
H17 -4.343 2.704 -0.169 79.8 -33.1 46.5
H18 -1.227 1.842 1.862 16.1 -7.4 -130.7
H19 1.104 1.228 1.048 -278.7 26.7 -209.8
H20 -0.329 0.443 -1.632 -415.3 -57.1 -361.3
H21 2.455 1.479 -1.073 30.0 7.4 29.1
H22 1.796 0.953 -2.691 11.8 30.7 -17.6
H23 1.378 -1.323 -1.957 -35.7 42.4 26.3
H24 0.445 -2.275 1.113 -530.9 168.2 217.0
H25 2.017 -3.135 1.527 -174.1 75.0 -53.2
H26 1.263 -3.415 -0.136 -40.2 217.4 219.9
H27 4.387 -2.577 0.199 -48.9 52.2 -109.8
H28 3.420 -2.609 -1.388 7.6 -54.3 -21.1
H29 4.387 -1.198 -0.998 72.0 12.8 -24.1

O=C/C=C/C=C/Cl

Energy above the relaxed shape: 319.1 kJ/mol

atom x y z Fx Fy Fz
O1 -2.981 -0.961 -1.894 -775.8 -383.3 -178.2
C2 -1.933 -0.611 -1.715 833.2 670.2 265.3
C3 -1.285 -0.375 -0.386 -112.7 -251.9 196.1
C4 -0.085 0.142 -0.124 281.8 -19.2 -303.6
C5 0.725 -0.060 1.069 583.9 600.2 -523.2
C6 2.086 0.720 1.150 -944.4 -652.2 332.2
Cl7 2.754 0.636 2.613 200.6 39.3 209.8
H8 -1.346 0.121 -2.348 -11.0 -102.7 -126.7
H9 -1.743 -0.884 0.476 -25.5 22.7 -33.7
H10 0.497 0.480 -1.113 -102.4 -27.8 218.1
H11 0.311 -0.333 1.901 -205.1 -189.2 459.5
H12 2.372 1.109 0.332 277.4 294.2 -515.7